Geometry and vibrations, computed (gas phase, Å, at the energy minimum)

O=S(=O)(c1nnsn1)c1nnccc1Cc1nn[nH]c1Cl, C8H5ClN8O2S2:

Vibrational wavenumbers, cm⁻¹: 34, 40, 50, 55, 63, 101, 122, 139, 149, 193, 216, 229, 272, 284, 298, 319, 326, 378, 398, 433, 450, 507, 522, 552, 582, 583, 608, 628, 652, 674, 712, 720, 735, 751, 803, 813, 860, 878, 888, 945, 986, 1001, 1011, 1060, 1089, 1113, 1126, 1141, 1179, 1187, 1208, 1224, 1240, 1260, 1274, 1320, 1323, 1365, 1385, 1416, 1421, 1456, 1481, 1502, 1580, 1609, 1615, 3054, 3122, 3192, 3208, 3651
Zero-point energy: 411 kJ/mol
Entropy at 298.15 K (vibrations below 60 cm^-1 counted as 60): 569.0 J/(mol K)
Rotational constants (GHz): 0.344, 0.260, 0.212

26
C8H5ClN8O2S2
O 1.2915 0.4163 -1.9561
S -0.1325 0.4485 -2.0573
O -0.7826 0.8276 -3.2609
C -0.7313 -1.1800 -1.6267
N 0.0753 -2.2693 -1.7643
N -0.5702 -3.3494 -1.4406
S -2.1033 -2.9483 -0.9811
N -1.9667 -1.3596 -1.2118
C -0.7689 1.4197 -0.6958
N -1.9456 1.9617 -0.9820
N -2.5675 2.7146 -0.0843
C -1.9803 2.8996 1.0961
C -0.7493 2.3549 1.4411
C -0.0808 1.5706 0.5203
C 1.2553 0.9669 0.8684
C 1.2048 -0.5213 0.9583
N 0.1430 -1.1929 1.4848
N 0.3752 -2.4767 1.4508
N 1.5911 -2.6394 0.9138
C 2.1375 -1.4540 0.5811
Cl 3.6516 -1.3094 -0.1543
H -2.5353 3.5153 1.7896
H -0.3238 2.5389 2.4178
H 1.5627 1.3800 1.8304
H 2.0013 1.2479 0.1280
H 1.9489 -3.5623 0.7349

O=S(=O)(c1nnsn1)c1sc(Oc2nc[nH]n2)nc1C(F)(F)F, C7H2F3N7O3S3:

Vibrational wavenumbers, cm⁻¹: 15, 27, 33, 36, 44, 48, 83, 119, 127, 136, 156, 171, 226, 246, 265, 300, 305, 330, 336, 342, 372, 400, 436, 499, 537, 549, 570, 574, 598, 615, 623, 640, 666, 678, 692, 734, 740, 747, 749, 807, 858, 866, 867, 930, 988, 996, 1031, 1087, 1111, 1182, 1198, 1200, 1205, 1218, 1248, 1281, 1286, 1302, 1382, 1406, 1419, 1439, 1494, 1502, 1513, 1571, 1591, 3281, 3675
Zero-point energy: 333 kJ/mol
Entropy at 298.15 K (vibrations below 60 cm^-1 counted as 60): 612.8 J/(mol K)
Rotational constants (GHz): 0.365, 0.131, 0.115

25
C7H2F3N7O3S3
O -0.6073 -2.1904 -2.9981
S -1.0766 -1.0542 -2.2888
O -1.2315 0.2196 -2.9150
C -2.6627 -1.4721 -1.5897
N -3.1382 -0.7589 -0.5284
N -4.3111 -1.1862 -0.1841
S -4.7490 -2.4264 -1.1911
N -3.4069 -2.4298 -2.0905
C -0.1007 -0.7755 -0.8699
S 0.3385 0.8499 -0.4983
C 1.2385 0.2203 0.8375
O 1.9708 0.9310 1.7148
C 2.0427 2.2739 1.6422
N 1.4127 3.0206 0.7148
C 1.7820 4.2457 1.0521
N 2.5831 4.1960 2.1197
N 2.7715 2.9181 2.5276
N 1.2116 -1.0698 1.0052
C 0.4464 -1.6387 0.0406
C 0.2848 -3.1372 0.0743
F -0.9076 -3.4976 -0.4152
F 0.3649 -3.5952 1.3162
F 1.2217 -3.7446 -0.6496
H 1.4938 5.1557 0.5574
H 3.0286 4.9461 2.6164